Reaction enthalpies from bond strengths, calculated (isolated molecules, 298.15 K, bond dissociation enthalpies in kJ/mol, ±1.9 kJ/mol)

CSCNCC(C)C + N (ammonia) -> CC(C)CNN + CSC (dimethyl sulfide); broken N-C in CSCNCC(C)C 317.9, N-H in N (ammonia) 448.6; formed N-N in CC(C)CNN 267.0, C-H in CSC (dimethyl sulfide) 391.1; ΔH 766.5 - 658.1 = 108.4 kJ/mol

CSCNCC=O + C (methane) -> CNCC=O + CSC (dimethyl sulfide); broken N-C in CSCNCC=O 324.9, C-H in C (methane) 438.0; formed N-C in CNCC=O 341.3, C-H in CSC (dimethyl sulfide) 391.1; ΔH 762.9 - 732.4 = 30.5 kJ/mol

ClCNCBr + OO (hydrogen peroxide) -> OCCl + ONCBr; broken C-N in ClCNCBr 359.3, O-O in OO (hydrogen peroxide) 209.5; formed C-O in OCCl 395.7, N-O in ONCBr 271.9; ΔH 568.8 - 667.6 = -98.8 kJ/mol